# Isomers, calculated (gas phase, 298.15 K)

## C10H14N2O (±1 kJ/mol)

isomer                     relative enthalpy (kJ/mol)
C[C@@H](C/C=N\O)c1ccccc1N  0
C[C@@H](C/C=N/O)c1ccccc1N  4

## C3H5FOS (±1.2 kJ/mol)

isomer          relative enthalpy (kJ/mol)
O=C(CF)CS       0
O=CC[C@@H](F)S  6

## C7H13N3O (±0.9 kJ/mol)

isomer                         relative enthalpy (kJ/mol)
CN(C)C[C@@](N)(C#N)[C@H]1CO1   0
CN(C)C[C@@](N)(C#N)[C@@H]1CO1  3

## C4H7NO (±0.7 kJ/mol)

isomer            relative enthalpy (kJ/mol)
C/N=C/[C@@H]1CO1  0
C/N=C\[C@@H]1CO1  19

## C7H9N3O4 (±1 kJ/mol)

isomer                    relative enthalpy (kJ/mol)
COC(=O)Cc1nonc1/C(C)=N/O  0
COC(=O)Cc1nonc1/C(C)=N\O  10

## C6H13NO2S (±0.8 kJ/mol)

isomer                         relative enthalpy (kJ/mol)
CC(C)[C@@H]1C[N@@]1S(C)(=O)=O  0
CC(C)[C@@H]1C[N@]1S(C)(=O)=O   12

## C7H10BrF3O2 (±2 kJ/mol)

isomer                                 relative enthalpy (kJ/mol)
CC(=O)CCC[C@@H](Br)OC(F)(F)F           0
CO[C@@H]1COC[C@@H](Br)[C@@H]1C(F)(F)F  78

## C13H20N4O (±1.2 kJ/mol)

isomer                                     relative enthalpy (kJ/mol)
c1ncc(O[C@@H]2CCCC[C@@H]3NCCC[C@H]32)nn1   0
c1ncc(O[C@@H]2CCCC[C@H]3NCCC[C@H]32)nn1    4
c1ncc(O[C@@H]2CCCC[C@H]3NCCC[C@@H]32)nn1   5
c1ncc(O[C@@H]2CCCC[C@@H]3NCCC[C@@H]32)nn1  16